**Heats of reaction, computed (gas phase, 298.15 K, ±2 to 5 kJ/mol)**

| reaction | type | heat of reaction (kJ/mol) | ΔG (kJ/mol) | log10 K |
| --- | --- | --- | --- | --- |
| C[Si](C)(C)C(=NO)c1cncc(CC(=O)C2CCNC2)n1 + methane, C = CC(=O)C1CCNC1 + Cc1cncc(C(=NO)[Si](C)(C)C)n1 | exchange of groups with methane | 12 | -6 | 1.1 |
| CC(N)(C#N)CF + methane, C = ethane, CC + N#CC(N)CF | exchange of groups with methane | 29 | 24 | -4.3 |
| CC(=O)C1CCCCS1 + hydrogen peroxide, OO = CC(=O)C1CCCCS1=O + water, O | oxidation of the sulfur atom with hydrogen peroxide | -217 | -211 | 36.9 |
| O=P(O)(O)OC1CCCC(c2ccccc2)C1 + nitric acid, O[N+](=O)[O-] = O=[N+]([O-])c1cccc(C2CCCC(OP(=O)(O)O)C2)c1 + water, O | nitration of the aromatic ring with nitric acid | -129 | -122 | 21.4 |
| O=C1CC([N+](=O)[O-])CO1 + chlorine, ClCl = O=C1OCC([N+](=O)[O-])C1Cl + hydrogen chloride, Cl | chlorination of a saturated carbon | -98 | -95 | 16.7 |
| NC(=O)c1ncc(Br)cn1 + nitric acid, O[N+](=O)[O-] = NC(=O)c1ncc(Br)c([N+](=O)[O-])n1 + water, O | nitration of the aromatic ring with nitric acid | -89 | -84 | 14.7 |
| COCCC(O)CO + methane, C = CC(O)CO + CCOC | exchange of groups with methane | 19 | 8 | -1.5 |
| NC1CC(=O)N(Cc2ccccc2)C1 + nitric acid, O[N+](=O)[O-] = NC1CC(=O)N(Cc2cccc([N+](=O)[O-])c2)C1 + water, O | nitration of the aromatic ring with nitric acid | -128 | -121 | 21.1 |
| Cc1nc(NO)c(Sc2ccccc2S)c2ncsc12 + chlorine, ClCl = Cc1nc(NO)c(Sc2cccc(Cl)c2S)c2ncsc12 + hydrogen chloride, Cl | chlorination of the aromatic ring | -119 | -116 | 20.3 |
| NCC(O)c1nnc(NO)s1 + methane, C = ethylamine, CCN + OCc1nnc(NO)s1 | exchange of groups with methane | 46 | 33 | -5.8 |
| CC(=O)CC1C=CC=CC=C1 + hydrogen, [H][H] = CC(O)CC1C=CC=CC=C1 | hydrogenation of the C=O bond | -59 | -20 | 3.5 |